# Computed conformers (gas phase, atoms numbered as in the SMILES, hydrogens last, machine-learned potential, ±0.4 kJ/mol)

## CN(CCC(=O)O)C(=O)C[SiH3]

| conformer | shape | ΔE (kJ/mol) |
| --- | --- | --- |
| 1 | C1-N2-C3-C4 67°; N2-C3-C4-C5 54°; C3-C4-C5-O6 -83°; C4-C5-O7-H19 -173°; C1-N2-C8-O9 -168° | 0.0 |
| 2 | C1-N2-C3-C4 63°; N2-C3-C4-C5 63°; C3-C4-C5-O6 42°; C4-C5-O7-H19 -179°; C1-N2-C8-O9 -1° | 1.2 |
| 3 | C1-N2-C3-C4 -64°; N2-C3-C4-C5 -66°; C3-C4-C5-O6 -41°; C4-C5-O7-H19 179°; C1-N2-C8-O9 0° | 2.2 |
| 4 | C1-N2-C3-C4 99°; N2-C3-C4-C5 129°; C3-C4-C5-O6 123°; C4-C5-O7-H19 0°; C1-N2-C8-O9 -171°; hydrogen bond O7-H···O9 1.74 Å | 3.1 |
| 5 | C1-N2-C3-C4 98°; N2-C3-C4-C5 -176°; C3-C4-C5-O6 4°; C4-C5-O7-H19 -180°; C1-N2-C8-O9 -177° | 3.5 |

## CN(CCCO)C(=O)CC(C)(C)C

| conformer | shape | ΔE (kJ/mol) |
| --- | --- | --- |
| 1 | C1-N2-C3-C4 77°; N2-C3-C4-C5 66°; C3-C4-C5-O6 65°; C4-C5-O6-H23 179°; C1-N2-C7-O8 -3° | 0.0 |
| 2 | C1-N2-C3-C4 -66°; N2-C3-C4-C5 -63°; C3-C4-C5-O6 -63°; C4-C5-O6-H23 -71°; C1-N2-C7-O8 0° | 0.0 |
| 3 | C1-N2-C3-C4 99°; N2-C3-C4-C5 -59°; C3-C4-C5-O6 -56°; C4-C5-O6-H23 -67°; C1-N2-C7-O8 -178° | 1.1 |
| 4 | C1-N2-C3-C4 86°; N2-C3-C4-C5 174°; C3-C4-C5-O6 -58°; C4-C5-O6-H23 -48°; C1-N2-C7-O8 -169° | 4.6 |
| 5 | C1-N2-C3-C4 86°; N2-C3-C4-C5 -178°; C3-C4-C5-O6 62°; C4-C5-O6-H23 70°; C1-N2-C7-O8 -170° | 4.9 |